# Calculated bond strengths (isolated molecules, 298.15 K, some bonds left out, from a machine-learned potential, ±0.5 kcal/mol)

## N#CC1CCCCN1

| bond | radicals formed | bond dissociation enthalpy (kcal/mol) |
| --- | --- | --- |
| C-H | N#C[C]1CCCCN1 + hydrogen atom, [H] | 83.2 |
| C-H | N#CC1CCC[CH]N1 + hydrogen atom, [H] | 93.6 |
| N-H | N#CC1CCCC[N]1 + hydrogen atom, [H] | 97.7 |
| C-H | N#CC1C[CH]CCN1 + hydrogen atom, [H] | 99.7 |
| C-H | N#CC1CC[CH]CN1 + hydrogen atom, [H] | 100.6 |
| C-H | N#CC1[CH]CCCN1 + hydrogen atom, [H] | 101.5 |
| C-C | [C]#N + [CH]1CCCCN1 | 113.1 |

## NC(=O)C1CCCC(C(F)(F)F)N1

| bond | radicals formed | bond dissociation enthalpy (kcal/mol) |
| --- | --- | --- |
| C-C | N[C]=O + FC(F)(F)C1CCC[CH]N1 | 81.8 |
| C-H | NC(=O)C1CCC[C](C(F)(F)F)N1 + hydrogen atom, [H] | 91.6 |
| C-C | NC(=O)C1CCC[CH]N1 + F[C](F)F | 93.7 |
| N-H | NC(=O)C1CCCC(C(F)(F)F)[N]1 + hydrogen atom, [H] | 94.6 |
| C-H | NC(=O)C1C[CH]CC(C(F)(F)F)N1 + hydrogen atom, [H] | 99.7 |
| C-N | amino radical, [NH2] + O=[C]C1CCCC(C(F)(F)F)N1 | 99.9 |
| C-H | NC(=O)C1[CH]CCC(C(F)(F)F)N1 + hydrogen atom, [H] | 100.6 |
| C-H | NC(=O)C1CC[CH]C(C(F)(F)F)N1 + hydrogen atom, [H] | 101.2 |
| N-H | [NH]C(=O)C1CCCC(C(F)(F)F)N1 + hydrogen atom, [H] | 116.0 |
| C-F | NC(=O)C1CCCC([C](F)F)N1 + fluorine atom, [F] | 128.0 |